# Calculated tautomeric equilibria (gas phase, 298.15 K, from a machine-learned potential, ±0.5 kcal/mol)

{"tautomer_a": "CSc1nc2c([nH]1)C=CC(=O)C2", "tautomer_b": "CSc1nc2ccc(O)cc2[nH]1", "delta_h_a_to_b_kcal_per_mol": -13.4, "delta_g_a_to_b_kcal_per_mol": -12.8}
{"tautomer_a": "CSc1nc2cc(O)ccc2[nH]1", "tautomer_b": "CSc1nc2ccc(O)cc2[nH]1", "delta_h_a_to_b_kcal_per_mol": -0.2, "delta_g_a_to_b_kcal_per_mol": -0.2}
{"tautomer_a": "CSC1=NC2=CC=C(O)CC2=N1", "tautomer_b": "CSc1nc2ccc(O)cc2[nH]1", "delta_h_a_to_b_kcal_per_mol": -25.7, "delta_g_a_to_b_kcal_per_mol": -25.6}
{"tautomer_a": "CSc1nc2c([nH]1)=CC(=O)CC=2", "tautomer_b": "CSc1nc2ccc(O)cc2[nH]1", "delta_h_a_to_b_kcal_per_mol": -18.2, "delta_g_a_to_b_kcal_per_mol": -17.6}
{"tautomer_a": "C=CC=C(N)Cc1ccccc1", "tautomer_b": "C=CCC(=N)Cc1ccccc1", "delta_h_a_to_b_kcal_per_mol": 2.2, "delta_g_a_to_b_kcal_per_mol": 2.0}
{"tautomer_a": "C=CCC(N)=Cc1ccccc1", "tautomer_b": "C=CCC(=N)Cc1ccccc1", "delta_h_a_to_b_kcal_per_mol": 0.6, "delta_g_a_to_b_kcal_per_mol": 0.3}
{"tautomer_a": "C=C(O)OCNCC(F)(F)F", "tautomer_b": "CC(=O)OCNCC(F)(F)F", "delta_h_a_to_b_kcal_per_mol": -26.7, "delta_g_a_to_b_kcal_per_mol": -27.4}
{"tautomer_a": "[O-][N+](O)=C(Cl)CCCCl", "tautomer_b": "O=[N+]([O-])C(Cl)CCCCl", "delta_h_a_to_b_kcal_per_mol": -12.1, "delta_g_a_to_b_kcal_per_mol": -11.7}